# Computed reaction enthalpies from bond strengths (gas phase, 298.15 K, bond dissociation enthalpies in kJ/mol, ±1.8 kJ/mol)

OCC1CN1[SiH3] + S -> OCS + [SiH3]N1CC1; broken C-C in OCC1CN1[SiH3] 391, S-H in S 380; formed C-S in OCS 305, C-H in [SiH3]N1CC1 431; ΔH 771 - 736 = 35 kJ/mol